## Geometry and vibrations (calculated, isolated molecules, Å, at the energy minimum)

### C[Si@@](CBr)(c1conc1C(N)=O)[C@H](N)CCO, C9H16BrN3O3Si

33
C[Si@@](CBr)(c1conc1C(N)=O)[C@H](N)CCO
C -0.801 1.029 -1.759
Si -0.044 0.822 -0.073
C -0.472 2.321 0.972
Br 0.409 2.206 2.716
C -0.678 -0.691 0.818
C 0.054 -1.722 1.321
O -0.720 -2.635 1.938
N -2.030 -2.212 1.863
C -1.997 -1.077 1.211
C -3.260 -0.325 0.967
N -4.380 -0.937 1.396
O -3.239 0.762 0.414
C 1.845 0.699 -0.208
N 2.329 2.093 -0.299
C 2.320 -0.023 -1.469
C 1.997 -1.498 -1.530
O 2.666 -2.155 -0.453
H -0.305 1.846 -2.284
H -1.862 1.258 -1.667
H -0.696 0.126 -2.362
H -0.130 3.251 0.525
H -1.538 2.378 1.172
H 1.108 -1.944 1.297
H -4.321 -1.810 1.888
H -5.256 -0.458 1.304
H 2.259 0.175 0.661
H 3.319 2.093 -0.517
H 2.238 2.548 0.602
H 1.895 0.466 -2.348
H 3.408 0.083 -1.541
H 2.336 -1.903 -2.486
H 0.917 -1.665 -1.458
H 2.629 -3.100 -0.609

Harmonic vibrations (cm^-1): 26, 42, 43, 66, 83, 93, 102, 126, 136, 150, 171, 173, 187, 200, 202, 226, 264, 280, 288, 301, 316, 334, 373, 396, 418, 446, 524, 542, 574, 579, 619, 630, 667, 676, 722, 735, 752, 804, 814, 828, 860, 888, 894, 930, 945, 972, 1031, 1065, 1072, 1075, 1097, 1111, 1120, 1131, 1157, 1161, 1239, 1259, 1267, 1282, 1316, 1323, 1326, 1362, 1393, 1434, 1455, 1458, 1462, 1474, 1487, 1497, 1529, 1579, 1626, 1660, 1758, 2993, 3004, 3015, 3032, 3057, 3076, 3097, 3112, 3136, 3172, 3258, 3470, 3556, 3597, 3740, 3848
Zero-point energy: 680.5 kJ/mol
Entropy at 298.15 K (vibrations below 60 cm^-1 counted as 60): 613.6 J/(mol K)
Rotational constants (GHz): 0.342, 0.296, 0.218

### C[Si@@](CC(=O)Oc1cn[nH]c1)(CC(F)(F)F)c1nnn[nH]1, C9H11F3N6O2Si

32
C[Si@@](CC(=O)Oc1cn[nH]c1)(CC(F)(F)F)c1nnn[nH]1
C 0.887 0.685 -1.847
Si -0.722 -0.045 -1.290
C -1.124 0.498 0.473
C 0.026 0.199 1.371
O 0.314 -0.900 1.790
O 0.753 1.300 1.620
C 1.918 1.211 2.353
C 2.770 2.316 2.510
N 3.817 1.997 3.260
N 3.627 0.709 3.574
C 2.496 0.175 3.055
C -2.098 0.405 -2.487
C -3.481 0.364 -1.911
F -3.663 1.340 -1.002
F -3.731 -0.796 -1.285
F -4.428 0.521 -2.839
C -0.617 -1.910 -1.297
N -0.812 -2.650 -2.378
N -0.636 -3.941 -1.995
N -0.348 -4.010 -0.738
N -0.331 -2.750 -0.287
H 1.700 0.391 -1.180
H 1.137 0.340 -2.850
H 0.839 1.775 -1.858
H -1.994 -0.065 0.812
H -1.356 1.561 0.483
H 2.657 3.309 2.113
H 4.307 0.243 4.143
H 2.205 -0.843 3.218
H -2.054 -0.313 -3.308
H -1.941 1.402 -2.897
H -0.118 -2.518 0.675

Harmonic vibrations (cm^-1): 18, 27, 30, 36, 50, 65, 83, 92, 100, 118, 127, 165, 174, 184, 189, 218, 266, 296, 350, 356, 368, 379, 389, 444, 527, 534, 540, 577, 631, 639, 649, 684, 697, 707, 730, 740, 770, 779, 789, 805, 812, 818, 844, 860, 861, 868, 937, 956, 997, 1022, 1058, 1065, 1070, 1076, 1093, 1126, 1151, 1163, 1184, 1247, 1249, 1258, 1284, 1303, 1311, 1318, 1323, 1326, 1377, 1404, 1439, 1453, 1455, 1460, 1465, 1511, 1516, 1611, 1756, 3032, 3062, 3077, 3116, 3122, 3124, 3145, 3268, 3322, 3553, 3687
Zero-point energy: 585.3 kJ/mol
Entropy at 298.15 K (vibrations below 60 cm^-1 counted as 60): 629.5 J/(mol K)
Rotational constants (GHz): 0.450, 0.160, 0.133